Geometry and vibrations (computed, gas phase, Å, at the energy minimum)

**C=CCCC(=O)C(=O)CCc1ccccc1, C14H16O2**

32
C=CCCC(=O)C(=O)CCc1ccccc1
C 2.5082 0.0864 -2.1430
H 3.5899 -0.6423 0.9808
O -0.9957 -1.4618 1.5319
C 0.9959 -1.4630 -1.0532
H 0.2488 2.7071 -1.0281
C -0.9451 1.6754 2.0798
H -3.1234 1.7518 2.2016
C -0.7571 2.4397 0.8047
H 0.8639 1.3265 0.0346
H -0.1674 0.9179 2.1714
C -1.6028 -0.9544 0.6144
C 0.1648 2.1415 -0.1109
C 2.9662 -0.6530 0.0978
C 1.3587 -0.6948 -2.1610
H -0.2232 -3.0665 -0.3342
H 0.7362 -0.7124 -3.0473
H -1.4470 3.2573 0.6208
C 1.8138 -1.4334 0.0760
C -0.2746 -2.2731 -1.0788
C 3.3159 0.1104 -1.0105
H -2.4296 -1.9677 -1.0267
C -2.5904 0.1811 0.9121
H 1.5368 -2.0173 0.9430
C -2.3297 1.0088 2.1413
C -1.5098 -1.4153 -0.8158
H -0.8549 2.3433 2.9380
H -2.3810 0.3603 3.0167
O -3.5333 0.3406 0.1693
H 2.7748 0.6728 -3.0112
H 4.2105 0.7165 -0.9933
H -1.5365 -0.5377 -1.4640
H -0.3828 -2.7445 -2.0562

Harmonic vibrations (cm^-1): 31, 37, 58, 67, 88, 91, 118, 148, 154, 205, 225, 294, 318, 358, 377, 410, 411, 435, 496, 536, 550, 579, 628, 654, 674, 712, 731, 765, 783, 851, 862, 892, 917, 951, 956, 960, 975, 990, 991, 1006, 1019, 1022, 1037, 1048, 1055, 1102, 1129, 1170, 1180, 1200, 1210, 1228, 1236, 1240, 1287, 1322, 1334, 1346, 1360, 1366, 1372, 1404, 1449, 1457, 1465, 1487, 1492, 1499, 1533, 1631, 1653, 1690, 1758, 1764, 3042, 3049, 3057, 3060, 3088, 3101, 3110, 3123, 3136, 3145, 3164, 3180, 3189, 3197, 3207, 3232
Zero-point energy: 167.1 kcal/mol
Entropy at 298.15 K (vibrations below 60 cm^-1 counted as 60): 528.4 J/(mol K)
Rotational constants (GHz): 0.821, 0.397, 0.338

**C=CCCC(=O)C(=O)CF, C7H9FO2**

19
C=CCCC(=O)C(=O)CF
H -1.3691 -2.9015 -0.7649
O -0.8588 -0.1125 -1.9937
C 0.6935 -1.0263 -0.4170
O 0.9176 -2.0238 0.2335
C -0.6682 -0.9092 -1.1096
H 2.5710 -0.1655 -0.0593
H -1.8650 -1.7254 0.4578
H 1.2189 0.9462 2.1005
H 1.8880 0.2214 -1.6515
H 1.8762 2.1724 -0.0540
C 1.0782 1.4285 -0.0525
C 1.6616 0.1096 -0.5904
C -0.7590 1.4452 1.6406
H -1.4759 1.7579 0.8917
C -1.7142 -1.8793 -0.6117
H 0.2962 1.7829 -0.7217
F -2.8940 -1.6841 -1.2751
C 0.5245 1.2646 1.3298
H -1.1214 1.2988 2.6477

Harmonic vibrations (cm^-1): 26, 50, 82, 103, 112, 159, 213, 295, 298, 350, 410, 435, 525, 568, 650, 680, 813, 850, 895, 948, 954, 991, 1016, 1024, 1039, 1116, 1156, 1212, 1241, 1264, 1293, 1324, 1347, 1370, 1424, 1459, 1467, 1475, 1500, 1691, 1758, 1790, 3053, 3061, 3062, 3109, 3115, 3126, 3139, 3149, 3236
Zero-point energy: 93.5 kcal/mol
Entropy at 298.15 K (vibrations below 60 cm^-1 counted as 60): 434.1 J/(mol K)
Rotational constants (GHz): 1.795, 0.911, 0.807

**C=CCCC(=O)C(=O)C[Si](C)(C)C, C10H18O2Si**

31
C=CCCC(=O)C(=O)C[Si](C)(C)C
H 2.9793 -0.0909 0.4980
C 2.8032 -0.6238 1.4331
H 0.2461 1.0624 2.6717
H 3.1507 0.0059 2.2534
C -0.7109 -0.4322 -1.5276
O 1.5492 -1.1126 -1.7984
H -3.0636 2.1373 -0.4740
O -1.7400 -0.5787 -0.9074
C 0.5468 -1.2262 -1.1205
H -0.5720 -2.3704 0.2800
H 1.0565 -1.6160 4.0359
H 1.3038 -3.0532 3.0468
H 0.4207 0.9094 -2.7266
H -1.9860 3.5431 0.0618
H 0.1375 1.1811 0.9179
C 0.7336 -2.1270 3.1275
C -0.5776 0.4718 -2.7255
H -0.6122 -0.1747 -3.6074
H -0.5848 3.2371 -1.8928
H -2.6426 1.0629 -2.6156
C -1.4480 2.5959 -1.7418
Si 0.9989 -1.0408 1.6354
H -1.6773 1.9824 -3.7682
C 0.4526 -2.0413 0.1128
C -2.2070 2.7710 -0.6614
H -0.3188 -2.3867 3.2472
C -1.6729 1.5333 -2.7739
H 3.4158 -1.5259 1.4182
H -1.0868 0.2868 1.8058
C -0.0210 0.5137 1.7668
H 1.1267 -2.8937 0.0289

Harmonic vibrations (cm^-1): 15, 29, 36, 66, 77, 102, 110, 144, 154, 163, 171, 185, 200, 219, 229, 251, 272, 339, 374, 400, 425, 526, 546, 605, 656, 667, 680, 696, 702, 714, 728, 747, 782, 836, 859, 873, 876, 888, 939, 946, 965, 990, 1020, 1060, 1115, 1126, 1142, 1216, 1253, 1290, 1292, 1295, 1301, 1324, 1357, 1398, 1439, 1454, 1454, 1457, 1459, 1460, 1468, 1471, 1475, 1490, 1695, 1737, 1763, 3027, 3029, 3029, 3038, 3052, 3064, 3095, 3106, 3107, 3111, 3114, 3116, 3116, 3117, 3136, 3137, 3148, 3237
Zero-point energy: 161.5 kcal/mol
Entropy at 298.15 K (vibrations below 60 cm^-1 counted as 60): 561.8 J/(mol K)
Rotational constants (GHz): 1.063, 0.416, 0.362

**C=CCCC(=O)C(=O)Cc1ccccc1, C13H14O2**

29
C=CCCC(=O)C(=O)Cc1ccccc1
H -2.1068 0.3687 1.7357
H -1.8177 -2.4916 -0.6568
H 2.9403 0.1235 1.6993
H 3.6326 1.8923 0.2210
C -1.7603 -1.8288 0.2046
C -0.4510 -2.0558 0.9178
O 0.7230 -2.3316 -1.1233
C -1.5943 1.2868 -1.9780
C -1.8004 -0.3878 -0.2491
C 2.0848 -1.5842 0.7143
C -1.9669 0.6277 0.6935
C -1.9518 1.9615 0.3037
H 1.2007 -0.0139 1.8954
C -1.6060 -0.0478 -1.5862
H -2.0836 2.7395 1.0422
H -2.5652 -2.0504 0.9018
H 2.2332 -2.2203 1.5876
C 2.0155 -0.1170 1.1749
H -1.4494 -0.8307 -2.3158
H -1.4455 1.5390 -3.0184
H 0.8927 0.7475 -0.5250
C 0.8131 -2.0100 0.0408
O -0.3473 -2.2499 2.1076
C 1.8167 0.8377 0.0385
H -1.7541 3.3302 -1.3391
H 2.9010 -1.7302 0.0099
H 2.5129 2.4329 -1.1469
C -1.7665 2.2935 -1.0344
C 2.7003 1.7692 -0.3154

Harmonic vibrations (cm^-1): 34, 35, 53, 63, 77, 88, 109, 159, 188, 262, 308, 321, 380, 405, 409, 452, 476, 525, 551, 573, 628, 660, 677, 710, 738, 774, 827, 862, 872, 885, 932, 937, 946, 984, 991, 1008, 1019, 1020, 1035, 1051, 1069, 1104, 1136, 1163, 1175, 1201, 1210, 1224, 1253, 1296, 1312, 1332, 1337, 1348, 1364, 1369, 1461, 1465, 1468, 1489, 1495, 1532, 1633, 1651, 1696, 1757, 1763, 3040, 3062, 3077, 3093, 3131, 3139, 3142, 3146, 3171, 3183, 3191, 3200, 3210, 3234
Zero-point energy: 149.2 kcal/mol
Entropy at 298.15 K (vibrations below 60 cm^-1 counted as 60): 509.6 J/(mol K)
Rotational constants (GHz): 0.742, 0.560, 0.423

**C=CCCC(=O)C(C)=O, C7H10O2**

19
C=CCCC(=O)C(C)=O
C -2.7498 -2.1443 1.3411
H -2.7937 -2.7041 0.4159
H 3.9163 1.6637 -1.4340
H -1.6484 -0.8730 -0.6717
H 2.4046 2.5212 -1.8537
O 0.1046 1.0079 -1.6703
C -0.0246 -0.0566 0.4792
C 2.1721 0.8913 -0.5045
H -2.1380 -0.4164 2.3400
C 0.6621 0.6408 -0.6602
H -1.9816 0.6899 0.0396
H -3.2018 -2.5905 2.2147
H 2.7205 0.9579 -2.5610
H 0.1518 0.5313 1.3838
H 0.4947 -1.0013 0.6574
C -2.1650 -0.9491 1.3946
C -1.5099 -0.2763 0.2299
O 2.7250 0.5561 0.5183
C 2.8611 1.5517 -1.6590

Harmonic vibrations (cm^-1): 39, 49, 76, 97, 122, 138, 254, 288, 346, 351, 436, 529, 589, 596, 650, 772, 800, 929, 938, 950, 977, 1019, 1035, 1059, 1094, 1128, 1223, 1252, 1308, 1317, 1331, 1397, 1412, 1450, 1462, 1467, 1472, 1492, 1696, 1763, 1771, 3041, 3049, 3057, 3074, 3099, 3128, 3139, 3147, 3174, 3238
Zero-point energy: 97.5 kcal/mol
Entropy at 298.15 K (vibrations below 60 cm^-1 counted as 60): 427.1 J/(mol K)
Rotational constants (GHz): 4.202, 0.706, 0.627